# Computed acidities of CN(C)c1ccc(CN)s1 (isolated molecules, 298.15 K, from a machine-learned potential, ±0.5 kcal/mol)

ion formed: atom, deprotonation enthalpy (kcal/mol)
- CN(C)c1ccc(C[NH-])s1: N, 389.5